## Reaction energies (calculated, isolated molecules, 298.15 K, from a machine-learned potential, ±3 kJ/mol)

reaction	heat of reaction (kJ/mol)	Gibbs energy of reaction (kJ/mol)	log10 K
CC(C)c1ccc2nc(S)[nH]c2c1 + ClCl (chlorine) = CC(C)(Cl)c1ccc2nc(S)[nH]c2c1 + Cl (hydrogen chloride)	-130	-125	21.9
CC(C)c1ccc2nc(S)[nH]c2c1 + ClCl (chlorine) = CC(CCl)c1ccc2nc(S)[nH]c2c1 + Cl (hydrogen chloride)	-121	-119	20.8
CC(C)c1ccc2nc(S)[nH]c2c1 + O[N+](=O)[O-] (nitric acid) = CC(C)c1cc2[nH]c(S)nc2cc1[N+](=O)[O-] + O (water)	-115	-108	19.0
CC(C)c1ccc2nc(S)[nH]c2c1 + O[N+](=O)[O-] (nitric acid) = CC(C)c1ccc2nc(S)[nH]c2c1[N+](=O)[O-] + O (water)	-124	-114	20.0
CC(C)c1ccc2nc(S)[nH]c2c1 + C (methane) = CCC (propane) + Cc1ccc2nc(S)[nH]c2c1	17	6	-1.0
CC(C)c1ccc2nc(S)[nH]c2c1 + ClCl (chlorine) = CC(C)c1cc(Cl)c2nc(S)[nH]c2c1 + Cl (hydrogen chloride)	-119	-117	20.5
CC(C)c1ccc2nc(S)[nH]c2c1 + ClCl (chlorine) = CC(C)c1ccc2nc(S)[nH]c2c1Cl + Cl (hydrogen chloride)	-124	-121	21.3
CC#CCCC(Br)S(C)=O + [H][H] (hydrogen) = CC=CCCC(Br)S(C)=O	-157	-118	20.7
CC#CCCC(Br)S(C)=O + C (methane) = CC#CCC + CC(Br)S(C)=O	15	4	-0.6
CC#CCCC(Br)S(C)=O + N (ammonia) = CC#CCCC(N)S(C)=O + Br (hydrogen bromide)	9	9	-1.6
CC#CCCC(Br)S(C)=O = CC#CCC=CS(C)=O + Br (hydrogen bromide)	70	23	-4.1
CC#CCCC(Br)S(C)=O + Cl (hydrogen chloride) = CC#CCCC(Cl)S(C)=O + Br (hydrogen bromide)	9	9	-1.5
CC#CCCC(Br)S(C)=O + ClCl (chlorine) = CC#CCC(Cl)C(Br)S(C)=O + Cl (hydrogen chloride)	-111	-107	18.7
CC#CCCC(Br)S(C)=O + ClCl (chlorine) = CC#CCCC(Br)S(=O)CCl + Cl (hydrogen chloride)	-96	-92	16.2
CN(C)C1CCC(Cc2ccccc2)C1 + C (methane) = CC1CCC(N(C)C)C1 + Cc1ccccc1 (toluene)	14	1	-0.2
CN(C)C1CCC(Cc2ccccc2)C1 + ClCl (chlorine) = CN(C)C1CCC(Cc2cccc(Cl)c2)C1 + Cl (hydrogen chloride)	-125	-121	21.2
CN(C)C1CCC(Cc2ccccc2)C1 + ClCl (chlorine) = CN(C)C1CC(Cl)C(Cc2ccccc2)C1 + Cl (hydrogen chloride)	-136	-130	22.7
CN(C)C1CCC(Cc2ccccc2)C1 + ClCl (chlorine) = CN(C)C1CCC(Cc2ccccc2Cl)C1 + Cl (hydrogen chloride)	-126	-122	21.4
CN(C)C1CCC(Cc2ccccc2)C1 + O[N+](=O)[O-] (nitric acid) = CN(C)C1CCC(Cc2ccc([N+](=O)[O-])cc2)C1 + O (water)	-131	-124	21.7
CN(C)C1CCC(Cc2ccccc2)C1 + ClCl (chlorine) = CN(C)C1(Cl)CCC(Cc2ccccc2)C1 + Cl (hydrogen chloride)	-160	-156	27.3
CN(C)C1CCC(Cc2ccccc2)C1 + O[N+](=O)[O-] (nitric acid) = CN(C)C1CCC(Cc2ccccc2[N+](=O)[O-])C1 + O (water)	-120	-111	19.5
CN(C)C1CC(Cc2ccccc2)OC1=O + O[N+](=O)[O-] (nitric acid) = CN(C)C1CC(Cc2ccc([N+](=O)[O-])cc2)OC1=O + O (water)	-126	-119	20.9
CN(C)C1CC(Cc2ccccc2)OC1=O + ClCl (chlorine) = CN(C)C1CC(Cc2ccccc2Cl)OC1=O + Cl (hydrogen chloride)	-123	-120	21.0
CN(C)C1CC(Cc2ccccc2)OC1=O + ClCl (chlorine) = CN(C)C1CC(Cc2ccc(Cl)cc2)OC1=O + Cl (hydrogen chloride)	-122	-119	20.8
CN(C)C1CC(Cc2ccccc2)OC1=O + O[N+](=O)[O-] (nitric acid) = CN(C)C1CC(Cc2ccccc2[N+](=O)[O-])OC1=O + O (water)	-113	-107	18.7
CN(C)C1CC(Cc2ccccc2)OC1=O + ClCl (chlorine) = CN(C)C1CC(C(Cl)c2ccccc2)OC1=O + Cl (hydrogen chloride)	-120	-117	20.5
CN(C)C1CC(Cc2ccccc2)OC1=O + ClCl (chlorine) = CN(CCl)C1CC(Cc2ccccc2)OC1=O + Cl (hydrogen chloride)	-143	-139	24.4
CN(C)C1CC(Cc2ccccc2)OC1=O + C (methane) = CC1CC(N(C)C)C(=O)O1 + Cc1ccccc1 (toluene)	17	1	-0.1
C=CC1CC(C(C)C)CO1 + ClCl (chlorine) = C=CC1CC(Cl)(C(C)C)CO1 + Cl (hydrogen chloride)	-135	-132	23.1
C=CC1CC(C(C)C)CO1 + Cl (hydrogen chloride) = CC(C)C1COC(C(C)Cl)C1	-80	-35	6.1
C=CC1CC(C(C)C)CO1 + Br (hydrogen bromide) = CC(C)C1COC(C(C)Br)C1	-88	-43	7.5
C=CC1CC(C(C)C)CO1 + BrBr (bromine) = CC(C)C1COC(C(Br)CBr)C1	-125	-77	13.4
C=CC1CC(C(C)C)CO1 + C=CC=C (1,3-butadiene) = CC(C)C1COC(C2CC=CCC2)C1	-171	-109	19.0
C=CC1CC(C(C)C)CO1 + [H][H] (hydrogen) = CCC1CC(C(C)C)CO1	-130	-95	16.6
C=CC1CC(C(C)C)CO1 + ClCl (chlorine) = C=CC1CC(C(C)(C)Cl)CO1 + Cl (hydrogen chloride)	-137	-133	23.3
C=CC1CC(C(C)C)CO1 + O (water) = CC(C)C1COC(C(C)O)C1	-63	-15	2.7
COCCSCC1CCC1 + [H][H] (hydrogen) = CCCCCSCCOC	-141	-110	19.3
COCCSCC1CCC1 + C (methane) = CC1CCC1 (methylcyclobutane) + COCCSC	15	5	-0.8
COCCSCC1CCC1 + ClCl (chlorine) = COCCSC(Cl)C1CCC1 + Cl (hydrogen chloride)	-128	-126	22.0
COCCSCC1CCC1 + C (methane) = CCSCC1CCC1 + COC (dimethyl ether)	22	15	-2.6
COCCSCC1CCC1 + ClCl (chlorine) = COCCSCC1(Cl)CCC1 + Cl (hydrogen chloride)	-137	-133	23.3
COCCSCC1CCC1 + OO (hydrogen peroxide) = COCCS(=O)CC1CCC1 + O (water)	-220	-213	37.3
COCCSCC1CCC1 + [H][H] (hydrogen) = CCC(C)CSCCOC	-144	-114	19.9
CC(C)(C)C(C)(C)Cc1ccccc1 + O[N+](=O)[O-] (nitric acid) = CC(C)(C)C(C)(C)Cc1ccc([N+](=O)[O-])cc1 + O (water)	-131	-124	21.7
CC(C)(C)C(C)(C)Cc1ccccc1 + O[N+](=O)[O-] (nitric acid) = CC(C)(C)C(C)(C)Cc1cccc([N+](=O)[O-])c1 + O (water)	-130	-124	21.7
CC(C)(C)C(C)(C)Cc1ccccc1 + C (methane) = CC(C)(C)C (neopentane) + CC(C)Cc1ccccc1	-9	-20	3.5
CC(C)(C)C(C)(C)Cc1ccccc1 + ClCl (chlorine) = CC(C)(C)C(C)(C)Cc1cccc(Cl)c1 + Cl (hydrogen chloride)	-125	-122	21.4
CC(C)(C)C(C)(C)Cc1ccccc1 + ClCl (chlorine) = CC(C)(CCl)C(C)(C)Cc1ccccc1 + Cl (hydrogen chloride)	-116	-114	19.9
CC(C)(C)C(C)(C)Cc1ccccc1 + ClCl (chlorine) = CC(C)(C)C(C)(CCl)Cc1ccccc1 + Cl (hydrogen chloride)	-118	-113	19.9
CC(C)(C)C(C)(C)Cc1ccccc1 + ClCl (chlorine) = CC(C)(C)C(C)(C)Cc1ccc(Cl)cc1 + Cl (hydrogen chloride)	-124	-121	21.3
CC(C)(C)C(C)(C)Cc1ccccc1 + C (methane) = CC (ethane) + CC(Cc1ccccc1)C(C)(C)C	6	-4	0.7
FC(F)(F)OCOC(=S)CC1CC1 + C (methane) = CC(=S)OCOC(F)(F)F + CC1CC1 (methylcyclopropane)	13	1	-0.2
FC(F)(F)OCOC(=S)CC1CC1 + [H][H] (hydrogen) = CC(C)CC(=S)OCOC(F)(F)F	-160	-126	22.1
FC(F)(F)OCOC(=S)CC1CC1 + [H][H] (hydrogen) = CCCCC(=S)OCOC(F)(F)F	-151	-119	20.8
FC(F)(F)OCOC(=S)CC1CC1 + C (methane) = CCC1CC1 (ethylcyclopropane) + FC(F)(F)OCOC=S	41	30	-5.2
FC(F)(F)OCOC(=S)CC1CC1 + ClCl (chlorine) = FC(F)(F)OCOC(=S)CC1CC1Cl + Cl (hydrogen chloride)	-116	-113	19.8
FC(F)(F)OCOC(=S)CC1CC1 + ClCl (chlorine) = FC(F)(F)OCOC(=S)C(Cl)C1CC1 + Cl (hydrogen chloride)	-113	-111	19.5
CC(=O)OC1CCC(Oc2ccccc2)CC1 + O[N+](=O)[O-] (nitric acid) = CC(=O)OC1CCC(Oc2cccc([N+](=O)[O-])c2)CC1 + O (water)	-131	-124	21.7
CC(=O)OC1CCC(Oc2ccccc2)CC1 + C (methane) = CC (ethane) + O=COC1CCC(Oc2ccccc2)CC1	40	39	-6.9
CC(=O)OC1CCC(Oc2ccccc2)CC1 + ClCl (chlorine) = CC(=O)OC1CCC(Oc2ccc(Cl)cc2)CC1 + Cl (hydrogen chloride)	-123	-119	20.9
CC(=O)OC1CCC(Oc2ccccc2)CC1 + O (water) = CC(=O)O (acetic acid) + OC1CCC(Oc2ccccc2)CC1	19	12	-2.0
CC(=O)OC1CCC(Oc2ccccc2)CC1 + O[N+](=O)[O-] (nitric acid) = CC(=O)OC1CCC(Oc2ccc([N+](=O)[O-])cc2)CC1 + O (water)	-133	-126	22.1
CC(=O)OC1CCC(Oc2ccccc2)CC1 + ClCl (chlorine) = O=C(CCl)OC1CCC(Oc2ccccc2)CC1 + Cl (hydrogen chloride)	-97	-92	16.1
CC(=O)OC1CCC(Oc2ccccc2)CC1 + ClCl (chlorine) = CC(=O)OC1CCC(Cl)(Oc2ccccc2)CC1 + Cl (hydrogen chloride)	-137	-133	23.4
CC(=O)OC1CCC(Oc2ccccc2)CC1 + ClCl (chlorine) = CC(=O)OC1CCC(Oc2ccccc2Cl)CC1 + Cl (hydrogen chloride)	-117	-113	19.8
CCc1cccc2cc(CO)[nH]c12 + O[N+](=O)[O-] (nitric acid) = CCc1cccc2c([N+](=O)[O-])c(CO)[nH]c12 + O (water)	-139	-132	23.1
CCc1cccc2cc(CO)[nH]c12 + O[N+](=O)[O-] (nitric acid) = CCc1ccc([N+](=O)[O-])c2cc(CO)[nH]c12 + O (water)	-135	-129	22.5
CCc1cccc2cc(CO)[nH]c12 + ClCl (chlorine) = OCc1cc2cccc(CCCl)c2[nH]1 + Cl (hydrogen chloride)	-122	-118	20.7
CCc1cccc2cc(CO)[nH]c12 + ClCl (chlorine) = CCc1cccc2cc(C(O)Cl)[nH]c12 + Cl (hydrogen chloride)	-136	-132	23.1
CCc1cccc2cc(CO)[nH]c12 = CCc1cccc2cc(C=O)[nH]c12 + [H][H] (hydrogen)	52	17	-3.0
CCc1cccc2cc(CO)[nH]c12 + C (methane) = CCc1cccc2cc(C)[nH]c12 + CO (methanol)	22	13	-2.3
CCc1cccc2cc(CO)[nH]c12 + ClCl (chlorine) = CCc1c(Cl)ccc2cc(CO)[nH]c12 + Cl (hydrogen chloride)	-125	-123	21.5
CCc1cccc2cc(CO)[nH]c12 + ClCl (chlorine) = CCc1ccc(Cl)c2cc(CO)[nH]c12 + Cl (hydrogen chloride)	-127	-125	21.9
C=CCCC(=O)OC(=O)CCCO + O (water) = CC(O)CCC(=O)OC(=O)CCCO	-62	-7	1.3
C=CCCC(=O)OC(=O)CCCO + Cl (hydrogen chloride) = O=C(CCCO)OC(=O)CCCCCl	-58	-15	2.6
C=CCCC(=O)OC(=O)CCCO + ClCl (chlorine) = C=CCC(Cl)C(=O)OC(=O)CCCO + Cl (hydrogen chloride)	-101	-99	17.4
C=CCCC(=O)OC(=O)CCCO + Cl (hydrogen chloride) = CC(Cl)CCC(=O)OC(=O)CCCO	-71	-25	4.3
C=CCCC(=O)OC(=O)CCCO + Br (hydrogen bromide) = O=C(CCCO)OC(=O)CCCCBr	-65	-20	3.4
C=CCCC(=O)OC(=O)CCCO + C (methane) = C=CCCC(=O)OC=O + CCCCO (1-butanol)	44	28	-4.9
C=CCCC(=O)OC(=O)CCCO + Br (hydrogen bromide) = CC(Br)CCC(=O)OC(=O)CCCO	-83	-37	6.5
C=CCCC(=O)OC(=O)CCCO + C (methane) = C=CC (propene) + CCC(=O)OC(=O)CCCO	15	2	-0.4
CSC1CSCS1 + OO (hydrogen peroxide) = CSC1CS(=O)CS1 + O (water)	-215	-209	36.6
CSC1CSCS1 + ClCl (chlorine) = CSC1CSC(Cl)S1 + Cl (hydrogen chloride)	-117	-113	19.8
CSC1CSCS1 + ClCl (chlorine) = CSC1(Cl)CSCS1 + Cl (hydrogen chloride)	-114	-111	19.4
CSC1CSCS1 + OO (hydrogen peroxide) = CSC1CSCS1=O + O (water)	-219	-214	37.4